Conformers (calculated, isolated molecules, atoms numbered as in the SMILES, hydrogens last, machine-learned potential, ±0.1 kcal/mol)

CS[C@H]1CO[C@H](NC(=O)c2cnncn2)C1:

| conformer | shape | energy above the lowest (kcal/mol) |
| --- | --- | --- |
| 1 | C1-S2-C3-C4 175°; O5-C6-N7-C8 168°; C6-N7-C8-O9 7°; N7-C8-C10-C11 -177° | 0.00 |
| 2 | C1-S2-C3-C4 70°; O5-C6-N7-C8 167°; C6-N7-C8-O9 6°; N7-C8-C10-C11 -177° | 0.02 |
| 3 | C1-S2-C3-C4 73°; O5-C6-N7-C8 -70°; C6-N7-C8-O9 -10°; N7-C8-C10-C11 177° | 0.28 |
| 4 | C1-S2-C3-C4 -69°; O5-C6-N7-C8 167°; C6-N7-C8-O9 7°; N7-C8-C10-C11 -177° | 0.55 |

FC(F)(F)c1ccc(C/N=C/c2ccco2)cc1:

| conformer | shape | energy above the lowest (kcal/mol) |
| --- | --- | --- |
| 1 | F1-C2-C5-C6 -29°; C7-C8-C9-N10 -168°; C8-C9-N10-C11 -123°; N10-C11-C12-C13 1° | 0.00 |
| 2 | F1-C2-C5-C6 50°; C7-C8-C9-N10 -14°; C8-C9-N10-C11 -124°; N10-C11-C12-C13 0° | 0.08 |
| 3 | F1-C2-C5-C6 -86°; C7-C8-C9-N10 -48°; C8-C9-N10-C11 -123°; N10-C11-C12-C13 -1° | 0.09 |
| 4 | F1-C2-C5-C6 -26°; C7-C8-C9-N10 -131°; C8-C9-N10-C11 125°; N10-C11-C12-C13 2° | 0.11 |
| 5 | F1-C2-C5-C6 -33°; C7-C8-C9-N10 -129°; C8-C9-N10-C11 122°; N10-C11-C12-C13 2° | 0.13 |